A distorted molecule, calculated positions (Å) and forces (eV/Å, ±0.009). Atoms in the order of the SMILES, hydrogens last

NC(=O)Nc1ccncc1

Energy above the relaxed shape: 5.943 eV

atom x y z Fx Fy Fz
N1 -2.202 -2.179 1.155 -0.099 4.112 4.306
C2 -1.551 -0.851 1.078 -0.111 -5.824 -2.892
O3 -1.904 0.146 1.568 -1.229 2.016 1.729
N4 -0.484 -1.068 0.284 -4.124 20.059 2.988
C5 0.373 0.022 -0.078 1.164 -2.523 -0.185
C6 0.197 1.399 0.135 -4.335 1.138 1.804
C7 0.971 2.322 -0.442 3.887 -4.243 -1.511
N8 2.212 1.824 -1.214 -4.726 15.729 2.867
C9 2.308 0.684 -1.322 3.072 -12.526 -1.961
C10 1.520 -0.359 -0.722 -2.163 13.672 4.768
H11 -2.467 -2.813 0.491 -0.083 -1.174 -2.690
H12 -2.992 -1.954 1.734 -0.438 -0.611 0.322
H13 -0.239 -1.820 0.141 5.613 -16.991 -3.269
H14 -0.779 1.814 0.696 2.498 -1.256 -1.280
H15 0.714 3.282 -0.221 0.336 2.813 -0.227
H16 3.188 0.419 -2.023 -1.200 -0.572 1.152
H17 1.634 -1.114 -1.119 1.939 -13.818 -5.920